A relaxed molecule: calculated positions (Å); atoms in the order of the SMILES, hydrogens last

N1: at (0.358, 2.491, 3.432)
C2: at (0.374, 1.515, 2.811)
C3: at (0.269, 0.251, 2.061)
N4: at (-1.072, -0.313, 2.056)
C5: at (0.829, 0.456, 0.644)
O6: at (1.821, 1.130, 0.450)
N7: at (0.156, -0.202, -0.314)
C8: at (0.586, -0.131, -1.683)
C9: at (-0.450, -0.783, -2.557)
O10: at (-1.454, -1.310, -2.159)
O11: at (-0.109, -0.707, -3.851)
H12: at (0.941, -0.467, 2.534)
H13: at (-1.290, -0.718, 2.955)
H14: at (-1.758, 0.410, 1.879)
H15: at (-0.659, -0.745, -0.073)
H16: at (0.725, 0.904, -1.996)
H17: at (1.542, -0.633, -1.838)
H18: at (-0.809, -1.148, -4.350)

Bonds of each atom but hydrogen, with their lengths:
N1: C2 1.157
C2: N1 1.157, C3 1.474
C3: C2 1.474, N4 1.455, C5 1.537, H12 1.091
N4: C3 1.455, H13 1.010, H14 1.012
C5: C3 1.537, O6 1.215, N7 1.343
O6: C5 1.215
N7: C5 1.343, C8 1.437, H15 1.009
C8: N7 1.437, C9 1.504, H16 1.090, H17 1.091
C9: C8 1.504, O10 1.202, O11 1.340
O10: C9 1.202
O11: C9 1.340, H18 0.966

Double bonds: C5=O6, C9=O10
Triple bond: N1#C2

C3 [C@@H]: H12, N4, C5 clockwise seen from C2

SMILES: N#C[C@@H](N)C(=O)NCC(=O)O